Calculated positions (Å), relaxed molecules. Atoms in the order of the SMILES, hydrogens last

atom x y z
C1 -1.222 -2.836 0.394
C2 -1.149 -1.750 -0.128
C3 -1.074 -0.458 -0.768
N4 -2.048 0.377 -0.752
C5 0.209 -0.105 -1.447
P6 1.477 0.761 -0.389
C7 0.505 2.210 0.167
C8 1.435 -0.235 1.155
H9 -1.295 -3.788 0.858
H10 -2.833 -0.010 -0.231
H11 0.685 -0.998 -1.852
H12 -0.005 0.579 -2.268
H13 0.347 2.889 -0.670
H14 -0.465 1.933 0.578
H15 1.083 2.737 0.927
H16 2.115 0.230 1.868
H17 1.791 -1.245 0.957
H18 0.443 -0.291 1.602

Bonds of each atom but hydrogen, with their lengths:
C1: C2 1.207, H9 1.062
C2: C1 1.207, C3 1.444
C3: C2 1.444, N4 1.283, C5 1.494
N4: C3 1.283, H10 1.019
C5: C3 1.494, P6 1.865, H11 1.090, H12 1.090
P6: C5 1.865, C7 1.831, C8 1.838
C7: P6 1.831, H13 1.089, H14 1.089, H15 1.091
C8: P6 1.838, H16 1.089, H17 1.089, H18 1.089

Double bond: C3=N4
Triple bond: C1#C2

SMILES: C#CC(=N)CP(C)C

atom x y z
C1 2.173 0.571 0.362
Si2 0.873 -0.760 0.487
C3 1.667 -2.447 0.587
C4 -0.214 -0.493 1.977
C5 -0.088 -0.776 -1.136
O6 -1.375 -1.471 -1.171
C7 -1.340 -0.096 -1.505
C8 -2.078 0.838 -0.576
C9 -1.430 2.193 -0.590
O10 -0.739 2.650 0.283
O11 -1.673 2.851 -1.743
H12 1.711 1.557 0.333
H13 2.840 0.536 1.225
H14 2.785 0.449 -0.533
H15 2.275 -2.541 1.487
H16 2.313 -2.631 -0.273
H17 0.909 -3.231 0.610
H18 0.349 -0.744 2.879
H19 -1.095 -1.134 1.947
H20 -0.532 0.546 2.060
H21 0.523 -1.042 -2.000
H22 -1.496 0.105 -2.560
H23 -3.114 0.929 -0.903
H24 -2.050 0.452 0.436
H25 -1.192 3.687 -1.686

Bonds of each atom but hydrogen, with their lengths:
C1: Si2 1.865, H12 1.089, H13 1.091, H14 1.091
Si2: C1 1.865, C3 1.867, C4 1.864, C5 1.886
C3: Si2 1.867, H15 1.090, H16 1.091, H17 1.091
C4: Si2 1.864, H18 1.093, H19 1.090, H20 1.090
C5: Si2 1.886, O6 1.463, C7 1.472, H21 1.091
O6: C5 1.463, C7 1.415
C7: C5 1.472, O6 1.415, C8 1.510, H22 1.085
C8: C7 1.510, C9 1.502, H23 1.090, H24 1.083
C9: C8 1.502, O10 1.204, O11 1.350
O10: C9 1.204
O11: C9 1.350, H25 0.966

Double bond: C9=O10

SMILES: C[Si](C)(C)[C@H]1O[C@H]1CC(=O)O

atom x y z
C1 2.565 0.739 -1.068
C2 2.201 -0.530 -0.877
C3 1.071 -1.046 -0.033
C4 -0.047 -0.077 0.344
C5 -0.789 0.500 -0.857
C6 -1.460 -0.582 -1.703
C7 -2.339 0.003 -2.713
N8 -3.034 0.485 -3.502
O9 0.399 1.056 1.047
C10 1.207 0.787 2.182
O11 -0.896 -0.873 1.153
C12 -2.037 -0.211 1.674
H13 2.035 1.564 -0.614
H14 3.417 0.969 -1.691
H15 2.792 -1.306 -1.351
H16 0.605 -1.895 -0.536
H17 1.470 -1.464 0.894
H18 -1.532 1.206 -0.490
H19 -0.087 1.065 -1.465
H20 -0.716 -1.191 -2.216
H21 -2.048 -1.248 -1.072
H22 1.267 1.717 2.739
H23 2.213 0.483 1.885
H24 0.761 0.016 2.810
H25 -2.446 -0.866 2.436
H26 -1.770 0.747 2.121
H27 -2.796 -0.046 0.906

Bonds of each atom but hydrogen, with their lengths:
C1: C2 1.334, H13 1.081, H14 1.080
C2: C1 1.334, C3 1.502, H15 1.084
C3: C2 1.502, C4 1.527, H16 1.091, H17 1.092
C4: C3 1.527, C5 1.525, O9 1.406, O11 1.417
C5: C4 1.525, C6 1.529, H18 1.089, H19 1.087
C6: C5 1.529, C7 1.461, H20 1.090, H21 1.090
C7: C6 1.461, N8 1.157
N8: C7 1.157
O9: C4 1.406, C10 1.419
C10: O9 1.419, H22 1.086, H23 1.092, H24 1.090
O11: C4 1.417, C12 1.418
C12: O11 1.418, H25 1.085, H26 1.090, H27 1.092

Double bond: C1=C2
Triple bond: C7#N8

SMILES: C=CCC(CCC#N)(OC)OC

atom x y z
C1 -2.906 -1.096 0.337
C2 -1.607 -0.379 0.651
C3 -1.860 0.916 1.396
S4 -0.445 1.889 1.983
C5 0.501 0.568 2.743
O6 0.346 2.364 0.812
O7 -0.941 -0.027 -0.568
C8 -0.115 -0.968 -1.076
O9 0.024 -2.061 -0.590
C10 0.563 -0.493 -2.332
C11 2.084 -0.571 -2.214
C12 2.642 0.519 -1.317
O13 2.098 0.426 -0.014
H14 -3.421 -1.370 1.257
H15 -3.559 -0.455 -0.253
H16 -2.695 -2.003 -0.223
H17 -0.956 -1.043 1.218
H18 -2.416 1.613 0.766
H19 -2.452 0.723 2.293
H20 -0.124 0.054 3.472
H21 1.338 1.046 3.244
H22 0.874 -0.111 1.978
H23 0.241 0.523 -2.558
H24 0.220 -1.149 -3.133
H25 2.360 -1.550 -1.820
H26 2.528 -0.475 -3.207
H27 3.728 0.418 -1.253
H28 2.424 1.500 -1.748
H29 1.527 1.195 0.154

Bonds of each atom but hydrogen, with their lengths:
C1: C2 1.517, H14 1.089, H15 1.089, H16 1.087
C2: C1 1.517, C3 1.515, O7 1.433, H17 1.089
C3: C2 1.515, S4 1.815, H18 1.092, H19 1.092
S4: C3 1.815, C5 1.794, O6 1.491
C5: S4 1.794, H20 1.089, H21 1.086, H22 1.089
O6: S4 1.491
O7: C2 1.433, C8 1.351
C8: O7 1.351, O9 1.204, C10 1.504
O9: C8 1.204
C10: C8 1.504, C11 1.528, H23 1.090, H24 1.091
C11: C10 1.528, C12 1.518, H25 1.091, H26 1.092
C12: C11 1.518, O13 1.415, H27 1.093, H28 1.093
O13: C12 1.415, H29 0.972

Double bonds: S4=O6, C8=O9

C2 [C@H]: H17, C3, O7 anticlockwise seen from C1

SMILES: C[C@H](C[S@@](C)=O)OC(=O)CCCO

atom x y z
C1 -1.924 1.614 -0.433
Si2 -0.383 2.635 -0.149
C3 -0.499 4.210 -1.140
C4 -0.188 3.047 1.662
C5 1.125 1.707 -0.777
C6 1.563 0.503 -0.386
C7 0.931 -0.339 0.686
C8 1.952 -0.549 1.789
O9 1.757 -0.274 2.946
C10 0.450 -1.693 0.190
C11 0.267 -1.948 -1.168
C12 -0.209 -3.177 -1.601
C13 -0.506 -4.172 -0.670
C14 -0.995 -5.446 -1.113
N15 -1.390 -6.474 -1.472
C16 -0.327 -3.929 0.693
C17 0.146 -2.697 1.114
H18 -2.809 2.165 -0.108
H19 -1.908 0.667 0.108
H20 -2.045 1.386 -1.493
H21 0.388 4.831 -1.001
H22 -1.366 4.799 -0.836
H23 -0.597 4.001 -2.206
H24 0.701 3.659 1.820
H25 -1.051 3.614 2.017
H26 -0.089 2.159 2.288
H27 1.714 2.190 -1.554
H28 2.452 0.072 -0.842
H29 0.089 0.185 1.141
H30 2.912 -0.986 1.461
H31 0.486 -1.176 -1.893
H32 -0.355 -3.369 -2.654
H33 -0.562 -4.702 1.411
H34 0.274 -2.511 2.172

Bonds of each atom but hydrogen, with their lengths:
C1: Si2 1.870, H18 1.092, H19 1.091, H20 1.091
Si2: C1 1.870, C3 1.864, C4 1.867, C5 1.879
C3: Si2 1.864, H21 1.092, H22 1.091, H23 1.091
C4: Si2 1.867, H24 1.091, H25 1.092, H26 1.091
C5: Si2 1.879, C6 1.340, H27 1.088
C6: C5 1.340, C7 1.503, H28 1.088
C7: C6 1.503, C8 1.518, C10 1.520, H29 1.091
C8: C7 1.518, O9 1.205, H30 1.105
O9: C8 1.205
C10: C7 1.520, C11 1.394, C17 1.398
C11: C10 1.394, C12 1.387, H31 1.081
C12: C11 1.387, C13 1.395, H32 1.080
C13: C12 1.395, C14 1.435, C16 1.396
C14: C13 1.435, N15 1.158
N15: C14 1.158
C16: C13 1.396, C17 1.385, H33 1.081
C17: C10 1.398, C16 1.385, H34 1.082

Double bonds: C5=C6, C8=O9
Triple bond: C14#N15
Aromatic bonds: C10:C11, C10:C17, C11:C12, C12:C13, C13:C16, C16:C17

C7 [C@H]: H29, C8, C10 anticlockwise seen from C6
C5=C6 Z: Si2 and C7 on the same side

SMILES: C[Si](C)(C)/C=C\[C@H](C=O)c1ccc(C#N)cc1

atom x y z
C1 0.325 -0.936 -4.017
C2 -0.026 -0.757 -2.567
C3 -1.360 -0.739 -2.154
C4 -1.692 -0.602 -0.815
C5 -0.701 -0.464 0.163
C6 -1.101 -0.326 1.571
C7 -0.590 0.522 2.473
O8 -1.089 0.543 3.742
C9 0.424 1.575 2.162
N10 1.687 1.316 2.931
O11 1.588 1.336 4.155
O12 2.711 1.094 2.315
C13 0.634 -0.506 -0.247
C14 0.960 -0.642 -1.592
H15 -0.324 -0.339 -4.655
H16 0.213 -1.979 -4.317
H17 1.356 -0.644 -4.209
H18 -2.148 -0.832 -2.891
H19 -2.733 -0.588 -0.519
H20 -1.920 -0.945 1.916
H21 -0.406 0.895 4.327
H22 0.690 1.601 1.114
H23 0.075 2.545 2.513
H24 1.428 -0.459 0.487
H25 2.002 -0.670 -1.883

Bonds of each atom but hydrogen, with their lengths:
C1: C2 1.503, H15 1.088, H16 1.091, H17 1.089
C2: C1 1.503, C3 1.397, C14 1.391
C3: C2 1.397, C4 1.386, H18 1.083
C4: C3 1.386, C5 1.399, H19 1.082
C5: C4 1.399, C6 1.470, C13 1.397
C6: C5 1.470, C7 1.339, H20 1.083
C7: C6 1.339, O8 1.364, C9 1.495
O8: C7 1.364, H21 0.966
C9: C7 1.495, N10 1.501, H22 1.082, H23 1.089
N10: C9 1.501, O11 1.228, O12 1.215
O11: N10 1.228
O12: N10 1.215
C13: C5 1.397, C14 1.391, H24 1.082
C14: C2 1.391, C13 1.391, H25 1.082

Double bonds: C6=C7, N10=O11
Aromatic bonds: C2:C3, C2:C14, C3:C4, C4:C5, C5:C13, C13:C14

C6=C7 E: C5 and O8 on opposite sides

SMILES: Cc1ccc(/C=C(/O)C[N+](=O)[O-])cc1